# Geometry, calculated (gas phase, Å, at the energy minimum)

## N#CC[C@@H](F)CN, C4H7FN2

Rotational constants (GHz): 4.092, 1.790, 1.439

14
N#CC[C@@H](F)CN
N 1.10 -2.77 -0.85
C 0.55 -1.78 -1.07
C -0.10 -0.50 -1.31
C 0.52 0.59 -0.45
F -0.06 1.80 -0.85
C 0.25 0.42 1.03
N -1.19 0.35 1.27
H 0.01 -0.23 -2.36
H -1.16 -0.58 -1.08
H 1.59 0.67 -0.63
H 0.75 1.23 1.56
H 0.71 -0.52 1.35
H -1.37 0.06 2.22
H -1.60 1.26 1.15

## CC(=O)Oc1cncc(C(F)(F)F)c1, C8H6F3NO2

Rotational constants (GHz): 1.536, 0.351, 0.314

20
CC(=O)Oc1cncc(C(F)(F)F)c1
C 1.84 3.02 -1.58
C 1.65 1.60 -1.14
O 2.29 0.65 -1.49
O 0.61 1.53 -0.25
C 0.31 0.28 0.26
C 1.23 -0.45 1.00
N 0.94 -1.63 1.55
C -0.30 -2.11 1.38
C -1.27 -1.44 0.66
C -2.66 -2.00 0.54
F -3.24 -1.64 -0.61
F -2.65 -3.34 0.59
F -3.45 -1.57 1.53
C -0.97 -0.21 0.08
H 0.90 3.43 -1.93
H 2.17 3.62 -0.73
H 2.59 3.05 -2.36
H 2.23 -0.08 1.15
H -0.51 -3.07 1.83
H -1.70 0.35 -0.49

## CCC(=O)/C=C\[C@@H](O)C1CC1, C9H14O2

Rotational constants (GHz): 3.441, 0.472, 0.442

25
CCC(=O)/C=C\[C@@H](O)C1CC1
C 4.27 0.11 -0.12
C 3.17 0.37 0.89
C 1.80 -0.05 0.42
O 1.64 -0.60 -0.66
C 0.68 0.25 1.34
C -0.61 0.30 0.98
C -1.16 0.06 -0.41
O -1.05 -1.31 -0.77
C -2.60 0.46 -0.48
C -3.67 -0.50 -0.05
C -3.51 -0.15 -1.50
H 5.23 0.43 0.27
H 4.32 -0.95 -0.36
H 4.07 0.64 -1.05
H 3.36 -0.16 1.83
H 3.12 1.43 1.17
H 0.95 0.47 2.37
H -1.34 0.53 1.75
H -0.58 0.66 -1.12
H -0.10 -1.45 -0.88
H -2.77 1.50 -0.24
H -4.52 -0.11 0.48
H -3.35 -1.49 0.24
H -4.26 0.49 -1.96
H -3.08 -0.90 -2.14

## CC(=O)N(c1ccccc1S(N)(=O)=O)C(C)C, C11H16N2O3S

Rotational constants (GHz): 0.556, 0.454, 0.342

33
CC(=O)N(c1ccccc1S(N)(=O)=O)C(C)C
C -0.38 -2.41 -2.01
C -0.61 -1.67 -0.72
O -1.01 -2.26 0.28
N -0.35 -0.34 -0.69
C -0.47 0.34 0.56
C -1.50 1.25 0.72
C -1.63 2.00 1.88
C -0.71 1.83 2.91
C 0.31 0.91 2.78
C 0.44 0.15 1.61
S 1.75 -1.05 1.60
N 1.10 -2.43 2.16
O 2.13 -1.29 0.24
O 2.71 -0.63 2.57
C 0.22 0.40 -1.84
C 1.24 1.44 -1.40
C -0.87 1.03 -2.69
H -0.79 -1.90 -2.88
H -0.84 -3.39 -1.91
H 0.69 -2.53 -2.16
H -2.22 1.37 -0.08
H -2.44 2.71 1.98
H -0.80 2.42 3.82
H 1.04 0.77 3.57
H 0.93 -2.38 3.16
H 0.27 -2.70 1.63
H 0.75 -0.34 -2.43
H 2.03 0.99 -0.81
H 0.77 2.24 -0.82
H 1.68 1.89 -2.29
H -0.44 1.46 -3.60
H -1.63 0.30 -2.98
H -1.37 1.84 -2.15